Electron affinities of radicals (computed, isolated molecules, 298.15 K, ±2 kJ/mol)

radical: anion, electron affinity (kJ/mol)
NC(=O)[CH]C(O)=CCO: NC(=O)[CH-]C(O)=CCO, 197
NC(=O)[CH]C(O)=CCF: NC(=O)[CH-]C(O)=CCF, 208
NCC([O])=CCCO: NCC([O-])=CCCO, 211
NCCC([O])=CC1CO1: NCCC([O-])=CC1CO1, 212
O=C(O)[CH]C(O)=Cc1ccccc1: O=C(O)[CH-]C(O)=Cc1ccccc1, 215
N#Cc1ccc(CC([O])=Cc2ccccc2)cc1: N#Cc1ccc(CC([O-])=Cc2ccccc2)cc1, 250
NC(=O)CC([O])=CCO: NC(=O)CC([O-])=CCO, 256
NC(=O)CC([O])=CCF: NC(=O)CC([O-])=CCF, 273
[O]C(=Cc1ccccc1)CC(=O)O: O=C(O)CC([O-])=Cc1ccccc1, 295
[NH]C(=O)C=C(O)CB(O)O: [NH-]C(=O)C=C(O)CB(O)O, 298
[O]C(=CC(=O)O)CF: O=C(O)C=C([O-])CF, 306
NC(=O)C=C([O])CB(O)O: NC(=O)C=C([O-])CB(O)O, 310
NC(=O)C=C(O)CB([O])O: NC(=O)C=C(O)CB([O-])O, 325
[NH]C(=O)CC(O)=CCO: [NH-]C(=O)CC(O)=CCO, 368
[NH]C(=O)CC(O)=CCF: [NH-]C(=O)CC(O)=CCF, 372
[O]C(=O)C=C(O)CF: O=C([O-])C=C(O)CF, 395